Calculated enthalpies of isomers (gas phase, 298.15 K, ±0.2 kcal/mol)

C12H14O

isomer: enthalpy above the lowest of these (kcal/mol)
C/C=C\C=C/c1ccc(OC)cc1: 3.7
C/C=C/C=C\c1ccc(OC)cc1: 2.5
C/C=C\C=C\c1ccc(OC)cc1: 1.1
C/C=C/C=C/c1ccc(OC)cc1: 0.0

C7H11FN2O3

O=C(O)[C@@H]1NC[C@H]2OC[C@@H](F)[C@@H]2N1: 4.6
O=C(O)[C@@H]1NC[C@@H]2OC[C@H](F)[C@H]2N1: 4.1
O=C(O)[C@@H]1NC[C@@H]2OC[C@@H](F)[C@H]2N1: 3.8
O=C(O)[C@@H]1NC[C@@H]2OC[C@@H](F)[C@@H]2N1: 0.0